Geometry, calculated (gas phase, Å, at the energy minimum)

30
C10H16O4
H 0.875 -0.602 -0.532
O -1.655 -1.841 -0.094
C -0.581 0.770 -1.171
C 0.415 0.302 -0.119
C 0.981 2.689 0.521
H 0.456 3.107 -0.337
H 3.172 1.423 1.612
H 3.301 2.095 -0.761
H 2.694 -0.230 1.222
H -1.989 -3.774 -1.871
H 2.935 0.428 -1.209
H 1.972 1.751 -1.879
C 2.492 1.401 -0.990
H -0.711 0.759 1.676
H -2.705 -0.354 0.859
C 1.541 1.303 0.203
C -2.820 -2.470 -0.422
O -1.837 0.335 -0.837
H -3.479 -4.367 -1.100
O -3.899 -1.963 -0.300
C -2.542 -3.848 -0.936
H -0.127 -0.913 1.640
H 1.798 3.363 0.777
O -0.397 1.415 -2.158
H 1.700 0.749 2.308
H 0.297 2.668 1.370
C -0.504 -0.096 1.033
C 2.318 0.777 1.409
H -1.923 -4.391 -0.226
C -1.778 -0.487 0.313

Structure: CC(=O)O[C@H]1C[C@H](C(C)(C)C)C(=O)O1

21
C7H7F3O4
H -3.933 0.392 0.906
O -1.445 -1.040 -0.199
H -3.760 -1.378 0.841
O -1.342 0.807 1.085
O 0.430 0.617 -2.790
C -3.317 -0.456 1.197
O -0.181 1.464 -0.811
F 3.434 -1.143 -0.236
C 2.738 -0.382 -1.092
H 0.175 2.064 1.087
C 0.483 0.572 -1.604
F 2.964 -0.844 -2.315
F 3.249 0.856 -1.020
C 1.015 0.074 0.694
H 1.906 0.528 1.123
C -0.068 1.150 0.556
C 1.272 -0.397 -0.731
C -1.954 -0.301 0.602
H 0.690 -0.728 1.347
H 0.892 -1.397 -0.920
H -3.248 -0.459 2.282

Structure: CC(=O)O[C@H]1C[C@H](C(F)(F)F)C(=O)O1

21
C7H7F3O4
H -0.911 0.439 -1.965
H -1.835 -0.375 0.566
H 0.820 -3.326 -1.104
F 0.513 -0.267 2.125
C 0.402 2.011 0.391
F -1.392 0.169 3.032
H -1.386 2.300 1.519
H -2.393 1.101 -0.223
O 0.754 -0.815 -2.948
H 1.985 -3.007 -2.416
H 2.268 -2.389 -0.769
C 0.792 -1.345 -1.875
O 0.144 -0.850 -0.775
C -0.506 0.387 -0.961
C 1.516 -2.605 -1.526
F 0.256 1.533 3.281
C -0.338 0.720 2.414
C -1.520 0.582 0.162
O 0.443 1.433 -0.839
C -0.790 1.460 1.172
O 1.177 2.843 0.739

Structure: CC(=O)O[C@H]1C[C@@H](C(F)(F)F)C(=O)O1

22
C7H9NO5
C 0.680 -0.415 -1.120
H -0.150 3.584 -3.095
H -1.018 -3.057 3.552
H -1.201 0.668 -1.049
C 0.042 -1.915 2.117
H 1.622 -0.262 -1.642
O 0.958 0.689 0.935
C 0.064 1.703 -2.404
C 0.281 1.560 0.150
N -0.339 2.989 -2.308
H -1.641 -3.196 1.885
O -0.175 -1.315 0.908
C -0.130 0.870 -1.140
H 1.852 -1.108 0.638
H 0.172 -1.266 -1.560
O 0.497 1.193 -3.418
H -1.951 -1.735 2.811
O 0.074 2.692 0.484
H -0.451 3.397 -1.393
C 0.927 -0.616 0.362
C -1.224 -2.524 2.631
O 1.112 -1.934 2.656

Structure: CC(=O)O[C@H]1C[C@H](C(N)=O)C(=O)O1